Electron affinities of radicals, computed (isolated molecules, 298.15 K, ±2 kJ/mol):

radical: anion, electron affinity (kJ/mol)
- CC(C)C(=N)C[CH]C#N: CC(C)C(=N)C[CH-]C#N, 172